**Electron affinities of radicals (calculated, gas phase, 298.15 K, machine-learned potential, ±0.02 eV)**

{"radical": "[CH2]S(=O)(=O)c1ccccc1OC", "anion": "[CH2-]S(=O)(=O)c1ccccc1OC", "electron_affinity_ev": 2.308}
{"radical": "COc1ccccc1[S]", "anion": "COc1ccccc1[S-]", "electron_affinity_ev": 2.337}
{"radical": "[CH2]S(=O)(=O)c1ccccc1-c1ccccc1", "anion": "[CH2-]S(=O)(=O)c1ccccc1-c1ccccc1", "electron_affinity_ev": 2.409}